## Conformers, calculated (gas phase, atoms numbered as in the SMILES, hydrogens last, from a machine-learned potential, ±0.4 kJ/mol)

### C=C(CO/C=C/c1ccco1)C(C)=O

conformer: shape | relative energy (kJ/mol)
1: C1-C2-C3-O4 5°; C2-C3-O4-C5 81°; C3-O4-C5-C6 -4°; C5-C6-C7-C8 180°; C1-C2-C12-C13 0° | 0.0
2: C1-C2-C3-O4 -3°; C2-C3-O4-C5 -80°; C3-O4-C5-C6 172°; C5-C6-C7-C8 -179°; C1-C2-C12-C13 1° | 2.4
3: C1-C2-C3-O4 0°; C2-C3-O4-C5 180°; C3-O4-C5-C6 0°; C5-C6-C7-C8 -1°; C1-C2-C12-C13 0° | 3.4
4: C1-C2-C3-O4 1°; C2-C3-O4-C5 -179°; C3-O4-C5-C6 -172°; C5-C6-C7-C8 -179°; C1-C2-C12-C13 -1° | 3.9
5: C1-C2-C3-O4 -104°; C2-C3-O4-C5 -177°; C3-O4-C5-C6 -1°; C5-C6-C7-C8 -177°; C1-C2-C12-C13 11° | 5.5

### C=C(CO/C=C\c1ccco1)C(C)=O

1: C1-C2-C3-O4 4°; C2-C3-O4-C5 82°; C3-O4-C5-C6 -160°; C5-C6-C7-C8 -3°; C1-C2-C12-C13 0° | 0.0
2: C1-C2-C3-O4 -4°; C2-C3-O4-C5 -82°; C3-O4-C5-C6 157°; C5-C6-C7-C8 4°; C1-C2-C12-C13 1° | 0.0
3: C1-C2-C3-O4 -92°; C2-C3-O4-C5 -86°; C3-O4-C5-C6 171°; C5-C6-C7-C8 1°; C1-C2-C12-C13 9° | 8.2
4: C1-C2-C3-O4 0°; C2-C3-O4-C5 -178°; C3-O4-C5-C6 -179°; C5-C6-C7-C8 -179°; C1-C2-C12-C13 1° | 8.5
5: C1-C2-C3-O4 6°; C2-C3-O4-C5 85°; C3-O4-C5-C6 -156°; C5-C6-C7-C8 -177°; C1-C2-C12-C13 -1° | 8.8

### NS(=O)(=O)[C@@H]1C[C@@H](O)CNCS1

1: H13-N1-S2-O3 -142°; N1-S2-C5-C6 72°; C6-C7-O8-H19 -54° | 0.0
2: H13-N1-S2-O3 -110°; N1-S2-C5-C6 -179°; C6-C7-O8-H19 -71° | 0.1
3: H13-N1-S2-O3 -112°; N1-S2-C5-C6 -173°; C6-C7-O8-H19 -168°; hydrogen bond N10-H···O8 2.28 Å | 1.0
4: H13-N1-S2-O3 -136°; N1-S2-C5-C6 73°; C6-C7-O8-H19 89°; hydrogen bond O8-H···N10 2.13 Å | 4.3
5: H13-N1-S2-O3 49°; N1-S2-C5-C6 171°; C6-C7-O8-H19 -71° | 6.2

### NS(=O)(=O)[C@@H]1C[C@H](O)CNCS1

1: H13-N1-S2-O3 -115°; N1-S2-C5-C6 -169°; C6-C7-O8-H19 -49° | 0.0
2: H13-N1-S2-O3 -112°; N1-S2-C5-C6 -175°; C6-C7-O8-H19 55° | 1.6
3: H13-N1-S2-O3 -8°; N1-S2-C5-C6 -56°; C6-C7-O8-H19 -176° | 6.9
4: H13-N1-S2-O3 -112°; N1-S2-C5-C6 -175°; C6-C7-O8-H19 -180° | 12.6
5: H13-N1-S2-O3 -174°; N1-S2-C5-C6 -178°; C6-C7-O8-H19 56° | 13.2